# Calculated bond strengths (gas phase, 298.15 K, some bonds left out, ±0.4 kcal/mol)

## COC(=O)C(O)Cl

bond,radicals formed,bond dissociation enthalpy (kcal/mol)
O-H,COC(=O)C([O])Cl + hydrogen atom ([H]),110.8
C-O,methoxy radical (C[O]) + O=[C]C(O)Cl,102.8
C-H,[CH2]OC(=O)C(O)Cl + hydrogen atom ([H]),100.4
C-O,COC(=O)[CH]Cl + hydroxyl radical ([OH]),91.0
C-C,CO[C]=O + O[CH]Cl,88.1
C-H,COC(=O)[C](O)Cl + hydrogen atom ([H]),87.2
C-Cl,COC(=O)[CH]O + chlorine atom ([Cl]),69.5

## COCC(O)Cl

bond,radicals formed,bond dissociation enthalpy (kcal/mol)
O-H,COCC([O])Cl + hydrogen atom ([H]),104.7
C-O,COC[CH]Cl + hydroxyl radical ([OH]),97.3
C-H,[CH2]OCC(O)Cl + hydrogen atom ([H]),97.3
C-H,COC[C](O)Cl + hydrogen atom ([H]),95.6
C-H,CO[CH]C(O)Cl + hydrogen atom ([H]),94.3
C-O,methoxy radical (C[O]) + [CH2]C(O)Cl,85.7
C-C,[CH2]OC + O[CH]Cl,84.8
C-O,methyl radical ([CH3]) + [O]CC(O)Cl,84.2
C-Cl,COC[CH]O + chlorine atom ([Cl]),82.6